## Bond dissociation enthalpies, computed (isolated molecules, 298.15 K, ±0.02 eV)

### COc1nccc(C#N)n1

bond	radicals formed	bond dissociation enthalpy (eV)
C-O	[CH3] + N#Cc1ccnc([O])n1	3.617
C-H	[CH2]Oc1nccc(C#N)n1 + [H]	4.312
C-H	COc1n[c]cc(C#N)n1 + [H]	4.652
C-O	C[O] + N#Cc1ccn[c]n1	4.730
C-H	COc1nc[c]c(C#N)n1 + [H]	5.087
C-C	COc1n[c]ccn1 + [C]#N	5.361

### COc1nccc(C(=O)O)n1

bond	radicals formed	bond dissociation enthalpy (eV)
C-O	[CH3] + [O]c1nccc(C(=O)O)n1	3.547
C-H	[CH2]Oc1nccc(C(=O)O)n1 + [H]	4.310
C-C	COc1n[c]ccn1 + O=[C]O	4.354
C-H	COc1n[c]cc(C(=O)O)n1 + [H]	4.684
C-O	C[O] + O=C(O)c1ccn[c]n1	4.735
O-H	COc1nccc(C([O])=O)n1 + [H]	4.912
C-O	COc1nccc([C]=O)n1 + [OH]	4.912
C-H	COc1nc[c]c(C(=O)O)n1 + [H]	5.134